## Conformers, calculated (gas phase, atoms numbered as in the SMILES, hydrogens last, from a machine-learned potential, ±0.004 eV)

### CC(C)(C)CSSCc1ccc(N)cc1

conformer,shape,ΔE (eV)
1,C1-C2-C5-S6 62°; C2-C5-S6-S7 -178°; C5-S6-S7-C8 -90°; S6-S7-C8-C9 58°; S7-C8-C9-C10 -101°,0.000
2,C1-C2-C5-S6 62°; C2-C5-S6-S7 -177°; C5-S6-S7-C8 -90°; S6-S7-C8-C9 57°; S7-C8-C9-C10 -101°,0.007
3,C1-C2-C5-S6 -61°; C2-C5-S6-S7 94°; C5-S6-S7-C8 88°; S6-S7-C8-C9 -61°; S7-C8-C9-C10 99°,0.010
4,C1-C2-C5-S6 60°; C2-C5-S6-S7 92°; C5-S6-S7-C8 88°; S6-S7-C8-C9 -61°; S7-C8-C9-C10 -75°,0.011

### CC(C)(C)CSSCc1ccccc1

conformer,shape,ΔE (eV)
1,C1-C2-C5-S6 61°; C2-C5-S6-S7 177°; C5-S6-S7-C8 90°; S6-S7-C8-C9 -59°; S7-C8-C9-C10 -75°,0.000
2,C1-C2-C5-S6 180°; C2-C5-S6-S7 92°; C5-S6-S7-C8 89°; S6-S7-C8-C9 -63°; S7-C8-C9-C10 -75°,0.002
3,C1-C2-C5-S6 58°; C2-C5-S6-S7 174°; C5-S6-S7-C8 90°; S6-S7-C8-C9 -58°; S7-C8-C9-C10 -74°,0.002
4,C1-C2-C5-S6 180°; C2-C5-S6-S7 93°; C5-S6-S7-C8 85°; S6-S7-C8-C9 -179°; S7-C8-C9-C10 -91°,0.095

### CC(C)CSSCB(O)O

conformer,shape,ΔE (eV)
1,C1-C2-C4-S5 -65°; C2-C4-S5-S6 -70°; C4-S5-S6-C7 -85°; S5-S6-C7-B8 -65°; S6-C7-B8-O9 159°,0.000
2,C1-C2-C4-S5 -64°; C2-C4-S5-S6 -176°; C4-S5-S6-C7 83°; S5-S6-C7-B8 -159°; S6-C7-B8-O9 29°,0.102
3,C1-C2-C4-S5 65°; C2-C4-S5-S6 70°; C4-S5-S6-C7 81°; S5-S6-C7-B8 65°; S6-C7-B8-O9 131°,0.130
4,C1-C2-C4-S5 174°; C2-C4-S5-S6 -67°; C4-S5-S6-C7 92°; S5-S6-C7-B8 -142°; S6-C7-B8-O9 23°,0.152
5,C1-C2-C4-S5 -64°; C2-C4-S5-S6 -174°; C4-S5-S6-C7 94°; S5-S6-C7-B8 -58°; S6-C7-B8-O9 -98°,0.170

### CC(C)CSSCC1CCC1

conformer,shape,ΔE (eV)
1,C1-C2-C4-S5 -64°; C2-C4-S5-S6 -62°; C4-S5-S6-C7 -92°; S5-S6-C7-C8 65°; S6-C7-C8-C9 62°,0.000
2,C1-C2-C4-S5 -175°; C2-C4-S5-S6 64°; C4-S5-S6-C7 -95°; S5-S6-C7-C8 -65°; S6-C7-C8-C9 -171°,0.009
3,C1-C2-C4-S5 62°; C2-C4-S5-S6 66°; C4-S5-S6-C7 -95°; S5-S6-C7-C8 -67°; S6-C7-C8-C9 -169°,0.040
4,C1-C2-C4-S5 171°; C2-C4-S5-S6 94°; C4-S5-S6-C7 93°; S5-S6-C7-C8 -68°; S6-C7-C8-C9 -64°,0.043
5,C1-C2-C4-S5 -173°; C2-C4-S5-S6 66°; C4-S5-S6-C7 87°; S5-S6-C7-C8 76°; S6-C7-C8-C9 -76°,0.051

### CC(C)CSSC[C@@H]1CO1

conformer,shape,ΔE (eV)
1,C1-C2-C4-S5 -172°; C2-C4-S5-S6 62°; C4-S5-S6-C7 86°; S5-S6-C7-C8 -89°; S6-C7-C8-C9 151°,0.000
2,C1-C2-C4-S5 -63°; C2-C4-S5-S6 -68°; C4-S5-S6-C7 97°; S5-S6-C7-C8 73°; S6-C7-C8-C9 -97°,0.004
3,C1-C2-C4-S5 -170°; C2-C4-S5-S6 71°; C4-S5-S6-C7 87°; S5-S6-C7-C8 70°; S6-C7-C8-C9 -99°,0.006
4,C1-C2-C4-S5 -172°; C2-C4-S5-S6 81°; C4-S5-S6-C7 -108°; S5-S6-C7-C8 73°; S6-C7-C8-C9 -104°,0.047
5,C1-C2-C4-S5 -66°; C2-C4-S5-S6 -177°; C4-S5-S6-C7 -88°; S5-S6-C7-C8 -70°; S6-C7-C8-C9 -94°,0.066

### CC(C)CSSCCc1ccccc1

conformer,shape,ΔE (eV)
1,C1-C2-C4-S5 -174°; C2-C4-S5-S6 65°; C4-S5-S6-C7 -97°; S5-S6-C7-C8 150°; S6-C7-C8-C9 -74°,0.000
2,C1-C2-C4-S5 -179°; C2-C4-S5-S6 64°; C4-S5-S6-C7 97°; S5-S6-C7-C8 -112°; S6-C7-C8-C9 69°,0.004
3,C1-C2-C4-S5 -66°; C2-C4-S5-S6 -70°; C4-S5-S6-C7 -85°; S5-S6-C7-C8 -69°; S6-C7-C8-C9 177°,0.015
4,C1-C2-C4-S5 -176°; C2-C4-S5-S6 66°; C4-S5-S6-C7 -93°; S5-S6-C7-C8 -62°; S6-C7-C8-C9 -65°,0.025
5,C1-C2-C4-S5 -64°; C2-C4-S5-S6 -64°; C4-S5-S6-C7 -95°; S5-S6-C7-C8 65°; S6-C7-C8-C9 176°,0.026